**Reaction enthalpies from bond strengths, computed (isolated molecules, 298.15 K, bond dissociation enthalpies in kJ/mol, ±2 kJ/mol)**

CC#Cc1cc(Cl)[nH]n1 + bromine (BrBr) → Clc1cc(Br)n[nH]1 + CC#CBr
Broken: C-C in CC#Cc1cc(Cl)[nH]n1 599, Br-Br in bromine (BrBr) 192
Formed: C-Br in Clc1cc(Br)n[nH]1 352, C-Br in CC#CBr 400
ΔH = 791 - 752 = 39 kJ/mol

CC(=O)Cc1cc(C(C)(C)C)n[nH]1 + hydrogen chloride (Cl) → CC(=O)CCl + CC(C)(C)c1cc[nH]n1
Broken: C-C in CC(=O)Cc1cc(C(C)(C)C)n[nH]1 441, Cl-H in hydrogen chloride (Cl) 431
Formed: C-Cl in CC(=O)CCl 319, C-H in CC(C)(C)c1cc[nH]n1 498
ΔH = 872 - 817 = 55 kJ/mol

CC(=O)Cc1cc(C)n[nH]1 + hydrogen ([H][H]) → methane (C) + CC(=O)Cc1ccn[nH]1
Broken: C-C in CC(=O)Cc1cc(C)n[nH]1 457, H-H in hydrogen ([H][H]) 435
Formed: C-H in methane (C) 438, C-H in CC(=O)Cc1ccn[nH]1 490
ΔH = 892 - 928 = -36 kJ/mol